Conformers, computed (gas phase, atoms numbered as in the SMILES, hydrogens last, ±0.004 eV)

O=[N+]([O-])c1ccc([C@@H]2N[C@@H]2B(O)O)cc1:

conformer: shape | ΔE (eV)
1: O1-N2-C4-C5 179°; C6-C7-C8-N9 -23°; N9-C10-B11-O12 0°; C10-B11-O12-H21 3°; C10-B11-O13-H22 180°; hydrogen bond O12-H···N9 2.28 Å | 0.000
2: O1-N2-C4-C5 -180°; C6-C7-C8-N9 165°; N9-C10-B11-O12 2°; C10-B11-O12-H21 2°; C10-B11-O13-H22 1°; hydrogen bond O12-H···N9 2.27 Å | 0.126
3: O1-N2-C4-C5 179°; C6-C7-C8-N9 151°; N9-C10-B11-O12 171°; C10-B11-O12-H21 -179°; C10-B11-O13-H22 -176° | 0.263

O=[N+]([O-])c1ccc([C@@H]2N[C@@H]2[C@@H]2CO2)cc1:

1: O1-N2-C4-C5 179°; C6-C7-C8-N9 173°; N9-C10-C11-C12 172° | 0.000
2: O1-N2-C4-C5 0°; C6-C7-C8-N9 10°; N9-C10-C11-C12 -119° | 0.038
3: O1-N2-C4-C5 0°; C6-C7-C8-N9 174°; N9-C10-C11-C12 41° | 0.048
4: O1-N2-C4-C5 -179°; C6-C7-C8-N9 -27°; N9-C10-C11-C12 54°; hydrogen bond N9-H···O13 2.25 Å | 0.061
5: O1-N2-C4-C5 1°; C6-C7-C8-N9 -26°; N9-C10-C11-C12 163° | 0.125

O=[N+]([O-])c1ccc([C@@H]2N[C@@H]2[C@H]2CO2)cc1:

1: O1-N2-C4-C5 -178°; C6-C7-C8-N9 172°; N9-C10-C11-C12 121° | 0.000
2: O1-N2-C4-C5 -1°; C6-C7-C8-N9 166°; N9-C10-C11-C12 4° | 0.004
3: O1-N2-C4-C5 0°; C6-C7-C8-N9 129°; N9-C10-C11-C12 122° | 0.107
4: O1-N2-C4-C5 -178°; C6-C7-C8-N9 -39°; N9-C10-C11-C12 120° | 0.108
5: O1-N2-C4-C5 180°; C6-C7-C8-N9 146°; N9-C10-C11-C12 -14° | 0.182

O=[N+]([O-])c1ccc([C@@H]2N[C@H]2[C@@H]2CO2)cc1:

1: O1-N2-C4-C5 179°; C6-C7-C8-N9 -167°; N9-C10-C11-C12 117° | 0.000
2: O1-N2-C4-C5 -179°; C6-C7-C8-N9 -170°; N9-C10-C11-C12 -117° | 0.070
3: O1-N2-C4-C5 -179°; C6-C7-C8-N9 135°; N9-C10-C11-C12 -123° | 0.146
4: O1-N2-C4-C5 179°; C6-C7-C8-N9 115°; N9-C10-C11-C12 -122° | 0.148

O=[N+]([O-])c1ccc([C@@H]2N[C@H]2[C@H]2CO2)cc1:

1: O1-N2-C4-C5 -1°; C6-C7-C8-N9 14°; N9-C10-C11-C12 -44° | 0.000
2: O1-N2-C4-C5 -179°; C6-C7-C8-N9 -144°; N9-C10-C11-C12 47° | 0.194

O=[N+]([O-])c1ccc([C@@H]2N[C@@H]2CCO)cc1:

1: O1-N2-C4-C5 178°; C6-C7-C8-N9 -176°; N9-C10-C11-C12 57°; C10-C11-C12-O13 -71°; C11-C12-O13-H25 46°; hydrogen bond O13-H···N9 2.04 Å | 0.000
2: O1-N2-C4-C5 180°; C6-C7-C8-N9 175°; N9-C10-C11-C12 76°; C10-C11-C12-O13 62°; C11-C12-O13-H25 -177° | 0.041
3: O1-N2-C4-C5 179°; C6-C7-C8-N9 -29°; N9-C10-C11-C12 -15°; C10-C11-C12-O13 62°; C11-C12-O13-H25 -61°; hydrogen bond O13-H···N9 2.05 Å | 0.058
4: O1-N2-C4-C5 -179°; C6-C7-C8-N9 176°; N9-C10-C11-C12 78°; C10-C11-C12-O13 60°; C11-C12-O13-H25 72° | 0.063
5: O1-N2-C4-C5 0°; C6-C7-C8-N9 175°; N9-C10-C11-C12 -169°; C10-C11-C12-O13 60°; C11-C12-O13-H25 175° | 0.078